Tautomers (calculated, gas phase, 298.15 K, machine-learned potential, ±0.018 eV):

tautomer A: tautomer B, ΔH (A to B) (eV), ΔG (A to B) (eV)
CC(=O)C(C)(C)CBr: C=C(O)C(C)(C)CBr, 0.467, 0.491
CC(=O)C(C)(C)CC#N: C=C(O)C(C)(C)CC#N, 0.491, 0.525
CC(=O)C(C)(C)CCN: C=C(O)C(C)(C)CCN, 0.508, 0.539
CC(=O)C(C)(C)CCO: C=C(O)C(C)(C)CCO, 0.587, 0.607